**Computed torsional energies (gas phase, the rest relaxed at each angle, atoms numbered as in the SMILES, hydrogens last, machine-learned potential, ±0.4 kJ/mol)**

FC(F)(F)ON1CC1

| F1-C2-O5-N6 angle (degrees) | relative energy (kJ/mol) |
| --- | --- |
| -150 | 10.3 |
| -120 | 19.2 |
| -90 | 9.1 |
| -60 | 0.0 |
| -30 | 10.1 |
| 0 | 19.2 |
| 30 | 10.1 |
| 60 | 0.0 |
| 90 | 9.1 |
| 120 | 19.2 |
| 150 | 10.3 |
| 180 | 0.0 |

N#C[C@@H](CF)CCl

| C2-C3-C4-F5 angle (degrees) | relative energy (kJ/mol) |
| --- | --- |
| -150 | 5.4 |
| -120 | 15.0 |
| -90 | 10.1 |
| -60 | 6.7 |
| -30 | 16.5 |
| 0 | 26.2 |
| 30 | 20.9 |
| 60 | 17.4 |
| 90 | 22.9 |
| 120 | 27.8 |
| 150 | 12.3 |
| 180 | 0.0 |

C[C@@](O)(C#N)c1ccc(Cl)cc1

| C1-C2-C6-C7 angle (degrees) | relative energy (kJ/mol) |
| --- | --- |
| -150 | 7.4 |
| -120 | 2.7 |
| -90 | 0.1 |
| -60 | 1.3 |
| -30 | 5.3 |
| 0 | 5.8 |
| 30 | 7.4 |
| 60 | 2.7 |
| 90 | 0.0 |
| 120 | 1.4 |
| 150 | 5.2 |
| 180 | 5.9 |